# Calculated geometry (gas phase, Å, at the energy minimum)

## Fc1ccc(/C=C\C=C\Br)cc1, C10H8BrF

Rotational constants (GHz): 1.401, 0.224, 0.199

20
Fc1ccc(/C=C\C=C\Br)cc1 C10H8BrF
H 0.99 2.65 -1.54
C 2.14 1.51 1.43
C 1.15 0.57 1.71
H 2.96 1.68 2.12
C -1.53 -1.51 0.31
F 3.01 3.13 -0.01
C 1.03 2.05 -0.65
H -2.30 -2.16 0.72
C -1.96 -2.51 -1.87
C 0.10 0.34 0.81
C 2.06 2.22 0.26
H 1.19 0.01 2.63
H -0.78 0.99 -1.04
H -1.21 -0.70 2.19
C 0.05 1.11 -0.36
C -1.22 -1.70 -1.10
H -0.36 -1.20 -1.52
Br -1.57 -2.80 -3.68
C -0.93 -0.65 1.15
H -2.83 -3.04 -1.53

## Fc1ccc(/C=C/C=C/Cc2ccccc2)cc1, C17H15F

Rotational constants (GHz): 1.154, 0.124, 0.117

33
Fc1ccc(/C=C/C=C/Cc2ccccc2)cc1 C17H15F
H -4.93 -0.77 1.92
C 3.67 0.01 1.72
H 5.50 2.82 -0.18
C -1.33 0.85 -1.75
C 5.62 1.31 1.32
H 3.14 2.31 -0.71
C 3.65 1.73 0.05
H -2.81 0.03 -3.03
H -4.10 0.89 0.29
H 3.16 -0.78 2.27
C -2.75 0.43 -2.02
H 1.21 1.54 -1.25
C -4.42 -1.10 1.03
C -3.10 -1.94 -1.26
C 1.58 0.35 0.45
C -4.22 -2.46 0.80
C -3.29 -0.58 -1.05
H -3.38 1.32 -2.01
H -2.58 -2.27 -2.16
F 6.90 1.60 1.60
C 4.97 2.03 0.34
C 2.97 0.71 0.73
C -3.56 -2.88 -0.35
C 0.81 0.82 -0.55
H -3.41 -3.93 -0.53
C 4.99 0.30 2.03
C -3.95 -0.17 0.11
H 1.15 -0.39 1.12
H 5.53 -0.24 2.79
H -0.91 1.57 -2.44
H -4.59 -3.19 1.52
C -0.56 0.39 -0.75
H -0.96 -0.34 -0.05